Computed bond strengths (gas phase, 298.15 K, machine-learned potential, ±0.02 eV)

CC#CCC(=O)NCc1ccc(Cl)cc1:

bond: radicals formed; bond dissociation enthalpy (eV)
- C-C: methyl radical, [CH3] + [C]#CCC(=O)NCc1ccc(Cl)cc1; 5.471
- C-C: [C]#CC + [CH2]C(=O)NCc1ccc(Cl)cc1; 5.289
- C-C: [CH2]C#CC + O=[C]NCc1ccc(Cl)cc1; 3.379
- C-N: CC#CC[C]=O + [NH]Cc1ccc(Cl)cc1; 4.335
- C-N: CC#CCC([NH])=O + [CH2]c1ccc(Cl)cc1; 3.737
- C-C: [CH2]NC(=O)CC#CC + Clc1cc[c]cc1; 4.199
- C-Cl: CC#CCC(=O)NCc1cc[c]cc1 + chlorine atom, [Cl]; 4.210
- C-H: [CH2]C#CCC(=O)NCc1ccc(Cl)cc1 + hydrogen atom, [H]; 3.959
- C-H: CC#C[CH]C(=O)NCc1ccc(Cl)cc1 + hydrogen atom, [H]; 3.721
- N-H: CC#CCC(=O)[N]Cc1ccc(Cl)cc1 + hydrogen atom, [H]; 4.729
- C-H: CC#CCC(=O)N[CH]c1ccc(Cl)cc1 + hydrogen atom, [H]; 3.554
- C-H: CC#CCC(=O)NCc1[c]cc(Cl)cc1 + hydrogen atom, [H]; 4.884
- C-H: CC#CCC(=O)NCc1c[c]c(Cl)cc1 + hydrogen atom, [H]; 4.956

CN(C)CCCCCF:

- C-N: methyl radical, [CH3] + C[N]CCCCCF; 3.389
- C-N: C[N]C + [CH2]CCCCF; 3.440
- C-C: [CH2]N(C)C + [CH2]CCCF; 3.510
- C-C: [CH2]CN(C)C + [CH2]CCF; 3.860
- C-C: [CH2]CCN(C)C + [CH2]CF; 3.909
- C-C: [CH2]CCCN(C)C + [CH2]F; 3.992
- C-F: [CH2]CCCCN(C)C + fluorine atom, [F]; 4.920
- C-H: [CH2]N(C)CCCCCF + hydrogen atom, [H]; 4.024
- C-H: CN(C)[CH]CCCCF + hydrogen atom, [H]; 3.994
- C-H: CN(C)C[CH]CCCF + hydrogen atom, [H]; 4.272
- C-H: CN(C)CC[CH]CCF + hydrogen atom, [H]; 4.298
- C-H: CN(C)CCC[CH]CF + hydrogen atom, [H]; 4.340
- C-H: CN(C)CCCC[CH]F + hydrogen atom, [H]; 4.312

CC(C)c1ccncc1Cl:

- C-C: methyl radical, [CH3] + C[CH]c1ccncc1Cl; 3.315
- C-C: isopropyl radical, C[CH]C + Clc1[c]ccnc1; 4.450
- C-Cl: CC(C)c1[c]cncc1 + chlorine atom, [Cl]; 4.174
- C-H: [CH2]C(C)c1ccncc1Cl + hydrogen atom, [H]; 4.386
- C-H: C[C](C)c1ccncc1Cl + hydrogen atom, [H]; 3.910
- C-H: CC(C)c1[c]cncc1Cl + hydrogen atom, [H]; 4.869
- C-H: CC(C)c1c[c]ncc1Cl + hydrogen atom, [H]; 4.695
- C-H: CC(C)c1ccn[c]c1Cl + hydrogen atom, [H]; 4.694

OB(O)CP:

- B-O: hydroxyl radical, [OH] + O[B]CP; 6.496
- C-B: O[B]O + [CH2]P; 4.376
- C-P: [CH2]B(O)O + [PH2]; 2.949
- O-H: [O]B(O)CP + hydrogen atom, [H]; 4.901
- C-H: OB(O)[CH]P + hydrogen atom, [H]; 3.974
- P-H: OB(O)C[PH] + hydrogen atom, [H]; 3.502

CC(=O)Oc1cocn1:

- C-C: methyl radical, [CH3] + O=[C]Oc1cocn1; 4.206
- C-O: acetyl radical, C[C]=O + [O]c1cocn1; 3.133
- C-O: CC([O])=O + [c]1cocn1; 4.609
- C-H: [CH2]C(=O)Oc1cocn1 + hydrogen atom, [H]; 4.258
- C-H: CC(=O)Oc1[c]ocn1 + hydrogen atom, [H]; 5.335
- C-H: CC(=O)Oc1co[c]n1 + hydrogen atom, [H]; 5.179

C(=Nc1ccncc1)c1ccccc1:

- C-N: [N]=Cc1ccccc1 + [c]1ccncc1; 4.031
- C-C: [CH]=Nc1ccncc1 + phenyl radical, [c]1ccccc1; 4.683
- C-H: [C](=Nc1ccncc1)c1ccccc1 + hydrogen atom, [H]; 4.291
- C-H: [c]1cnccc1N=Cc1ccccc1 + hydrogen atom, [H]; 4.927
- C-H: [c]1cc(N=Cc2ccccc2)ccn1 + hydrogen atom, [H]; 4.642
- C-H: [c]1ccccc1C=Nc1ccncc1 + hydrogen atom, [H]; 4.966
- C-H: [c]1cccc(C=Nc2ccncc2)c1 + hydrogen atom, [H]; 4.890
- C-H: [c]1ccc(C=Nc2ccncc2)cc1 + hydrogen atom, [H]; 4.894

CC(=C=O)c1ccc(N)cc1:

- C-C: methyl radical, [CH3] + Nc1ccc([C]=C=O)cc1; 3.490
- C-C: C[C]=C=O + Nc1cc[c]cc1; 4.567
- C-N: CC(=C=O)c1cc[c]cc1 + amino radical, [NH2]; 4.507
- C-H: [CH2]C(=C=O)c1ccc(N)cc1 + hydrogen atom, [H]; 3.933
- C-H: CC(=C=O)c1[c]cc(N)cc1 + hydrogen atom, [H]; 4.874
- C-H: CC(=C=O)c1c[c]c(N)cc1 + hydrogen atom, [H]; 4.906
- N-H: CC(=C=O)c1ccc([NH])cc1 + hydrogen atom, [H]; 3.807

COC(=O)C1CNCCC1CN:

- C-O: methyl radical, [CH3] + NCC1CCNCC1C([O])=O; 3.728
- C-O: methoxy radical, C[O] + NCC1CCNCC1[C]=O; 4.364
- C-C: CO[C]=O + NCC1[CH]CNCC1; 4.089
- C-C: COC(=O)C1[CH]CCNC1 + [CH2]N; 3.552
- C-N: [CH2]C1CCNCC1C(=O)OC + amino radical, [NH2]; 3.748
- C-H: [CH2]OC(=O)C1CNCCC1CN + hydrogen atom, [H]; 4.305
- C-H: COC(=O)[C]1CNCCC1CN + hydrogen atom, [H]; 4.076
- C-H: COC(=O)C1[CH]NCCC1CN + hydrogen atom, [H]; 4.068
- N-H: COC(=O)C1C[N]CCC1CN + hydrogen atom, [H]; 4.122
- C-H: COC(=O)C1CN[CH]CC1CN + hydrogen atom, [H]; 4.000
- C-H: COC(=O)C1CNC[CH]C1CN + hydrogen atom, [H]; 4.307
- C-H: COC(=O)C1CNCC[C]1CN + hydrogen atom, [H]; 4.217
- C-H: COC(=O)C1CNCCC1[CH]N + hydrogen atom, [H]; 3.958
- N-H: COC(=O)C1CNCCC1C[NH] + hydrogen atom, [H]; 4.337